**Reaction enthalpies from bond strengths, calculated (gas phase, 298.15 K, bond dissociation enthalpies in kJ/mol, from a machine-learned potential, ±2 kJ/mol)**

COc1ccc(CCl)cc1 + N -> COc1ccc(N)cc1 + CCl
Broken: C-C in COc1ccc(CCl)cc1 426.2, N-H in N 448.6
Formed: C-N in COc1ccc(N)cc1 431.7, C-H in CCl 414.8
ΔH = 874.8 - 846.5 = 28.3 kJ/mol

NC(=O)c1cc([N+](=O)[O-])[nH]n1 + [H][H] -> O=[N+]([O-])c1ccn[nH]1 + NC=O
Broken: C-C in NC(=O)c1cc([N+](=O)[O-])[nH]n1 452.8, H-H in [H][H] 435.4
Formed: C-H in O=[N+]([O-])c1ccn[nH]1 495.4, C-H in NC=O 392.6
ΔH = 888.2 - 888.0 = 0.2 kJ/mol

SCC=Cc1cccc(Cl)c1 + OO -> OC=Cc1cccc(Cl)c1 + OCS
Broken: C-C in SCC=Cc1cccc(Cl)c1 399.1, O-O in OO 209.5
Formed: C-O in OC=Cc1cccc(Cl)c1 457.5, C-O in OCS 372.7
ΔH = 608.6 - 830.2 = -221.6 kJ/mol

C=CCOC=CSC + C -> CCOC=CSC + C=C
Broken: C-C in C=CCOC=CSC 413.6, C-H in C 438.0
Formed: C-C in CCOC=CSC 376.0, C-H in C=C 462.1
ΔH = 851.6 - 838.1 = 13.5 kJ/mol